**Bond dissociation enthalpies (calculated, isolated molecules, 298.15 K, ±0.5 kcal/mol)**

**CS(=O)(=O)c1cnc(C#N)nc1**

| bond | radicals formed | bond dissociation enthalpy (kcal/mol) |
| --- | --- | --- |
| C-C | CS(=O)(=O)c1cn[c]nc1 + [C]#N | 123.7 |
| C-H | CS(=O)(=O)c1[c]nc(C#N)nc1 + hydrogen atom ([H]) | 109.1 |
| C-H | [CH2]S(=O)(=O)c1cnc(C#N)nc1 + hydrogen atom ([H]) | 104.5 |
| C-S | C[S](=O)=O + N#Cc1nc[c]cn1 | 80.4 |
| C-S | methyl radical ([CH3]) + N#Cc1ncc([S](=O)=O)cn1 | 73.3 |

**CS(=O)(=O)c1cnc(C=O)nc1**

| bond | radicals formed | bond dissociation enthalpy (kcal/mol) |
| --- | --- | --- |
| C-H | CS(=O)(=O)c1[c]nc(C=O)nc1 + hydrogen atom ([H]) | 107.9 |
| C-H | [CH2]S(=O)(=O)c1cnc(C=O)nc1 + hydrogen atom ([H]) | 104.5 |
| C-H | CS(=O)(=O)c1cnc([C]=O)nc1 + hydrogen atom ([H]) | 90.9 |
| C-C | CS(=O)(=O)c1cn[c]nc1 + formyl radical ([CH]=O) | 90.8 |
| C-S | C[S](=O)=O + O=Cc1nc[c]cn1 | 80.6 |
| C-S | methyl radical ([CH3]) + O=Cc1ncc([S](=O)=O)cn1 | 73.0 |

**CS(=O)(=O)c1cnc(CN)nc1**

| bond | radicals formed | bond dissociation enthalpy (kcal/mol) |
| --- | --- | --- |
| C-H | CS(=O)(=O)c1[c]nc(CN)nc1 + hydrogen atom ([H]) | 107.5 |
| C-H | [CH2]S(=O)(=O)c1cnc(CN)nc1 + hydrogen atom ([H]) | 104.3 |
| N-H | CS(=O)(=O)c1cnc(C[NH])nc1 + hydrogen atom ([H]) | 100.4 |
| C-C | CS(=O)(=O)c1cn[c]nc1 + [CH2]N | 95.9 |
| C-S | C[S](=O)=O + NCc1nc[c]cn1 | 82.1 |
| C-N | [CH2]c1ncc(S(C)(=O)=O)cn1 + amino radical ([NH2]) | 76.0 |
| C-H | CS(=O)(=O)c1cnc([CH]N)nc1 + hydrogen atom ([H]) | 73.3 |
| C-S | methyl radical ([CH3]) + NCc1ncc([S](=O)=O)cn1 | 72.6 |

**CS(=O)(=O)c1cnc(CO)nc1**

| bond | radicals formed | bond dissociation enthalpy (kcal/mol) |
| --- | --- | --- |
| O-H | CS(=O)(=O)c1cnc(C[O])nc1 + hydrogen atom ([H]) | 109.3 |
| C-H | CS(=O)(=O)c1[c]nc(CO)nc1 + hydrogen atom ([H]) | 108.0 |
| C-H | [CH2]S(=O)(=O)c1cnc(CO)nc1 + hydrogen atom ([H]) | 104.5 |
| C-C | CS(=O)(=O)c1cn[c]nc1 + [CH2]O | 100.7 |
| C-O | [CH2]c1ncc(S(C)(=O)=O)cn1 + hydroxyl radical ([OH]) | 85.1 |
| C-S | C[S](=O)=O + OCc1nc[c]cn1 | 82.0 |
| C-H | CS(=O)(=O)c1cnc([CH]O)nc1 + hydrogen atom ([H]) | 78.4 |
| C-S | methyl radical ([CH3]) + O=[S](=O)c1cnc(CO)nc1 | 72.9 |